# Calculated molecules in contact (isolated molecules, best geometry found, against the relaxed molecules far apart, ±0.1 kcal/mol)

| pair | binding energy (kcal/mol) | closest contact |
| --- | --- | --- |
| C=C=CCSC with chlorobenzene, Clc1ccccc1 | 5.2 | H···H 2.69 Å |
| O/C=N/O with toluene, Cc1ccccc1 | 5.5 | H···C 2.39 Å |
| acetone, CC(C)=O with urea, NC(N)=O | 8.6 | O···H 2.01 Å |